Calculated positions (bohr) and forces (hartree/bohr, ±0.00018), distorted molecules. Atoms in the order of the SMILES, hydrogens last

N[C@H]1CC[C@@H](C(=O)O)C1=O:

Energy above the relaxed shape: 0.1727 hartree

{"atoms": ["N", "C", "C", "C", "C", "C", "O", "O", "C", "O", "H", "H", "H", "H", "H", "H", "H", "H", "H"],
 "positions": [[-1.038, -2.746, -3.884], [-0.525, -0.444, -2.657], [-2.75, 0.31, -0.93], [-1.709, 2.554, 0.564], [0.951, 1.353, 1.189], [1.414, -0.158, 3.882], [-0.186, 0.235, 5.417], [3.356, -0.984, 4.037], [1.845, -0.363, -0.68], [3.773, -1.695, -1.329], [0.825, -3.102, -4.688], [-1.056, -4.149, -2.693], [-0.153, 1.103, -3.838], [-4.331, 0.944, -1.842], [-3.116, -1.091, 0.37], [-2.609, 2.58, 2.844], [-1.542, 4.184, -0.204], [2.423, 3.17, 1.352], [4.152, -1.517, 2.455]],
 "forces": [[0.0725, 0.0041, -0.0674], [-0.0176, -0.0084, 0.0759], [0.0473, 0.0476, -0.0096], [0.0035, -0.1622, 0.1446], [0.06, 0.0762, 0.0448], [-0.292, 0.1802, -0.0624], [-0.0154, -0.0122, 0.0319], [0.2959, -0.1525, 0.0325], [-0.0057, -0.0475, -0.1234], [-0.0464, 0.0458, 0.058], [-0.0431, -0.0009, 0.0027], [-0.0105, -0.0257, 0.0328], [0.0057, 0.0179, -0.0286], [-0.0441, 0.0021, -0.0311], [-0.0135, -0.0361, 0.025], [0.0196, 0.0085, -0.0719], [0.0065, 0.1089, -0.0538], [-0.0278, -0.0506, 0.0034], [0.0052, 0.0048, -0.0033]]}

Bond to hydrogen, length, relaxed length, force on H away from its neighbour:
N1–H11 2.060 1.913 -0.0399
N1–H12 1.840 1.913 0.0409
C2–H13 1.982 2.072 0.0321
C3–H14 1.932 2.052 0.0515
C3–H15 1.946 2.066 0.0452
C4–H16 2.451 2.052 -0.0740
C4–H17 1.810 2.059 0.1215
C5–H18 2.344 2.065 -0.0564
O8–H19 1.849 1.839 0.0037

C=CC[C@H](C=C)O/C=C/CC#N:

Energy above the relaxed shape: 0.0513 hartree

{"atoms": ["C", "C", "C", "C", "C", "C", "O", "C", "C", "C", "C", "N", "H", "H", "H", "H", "H", "H", "H", "H", "H", "H", "H", "H", "H"],
 "positions": [[-5.702, -4.73, 1.899], [-4.372, -2.493, 1.967], [-1.849, -2.062, 3.416], [-0.105, -1.197, 1.42], [2.652, -1.118, 2.451], [3.993, 0.916, 3.133], [-0.831, 1.353, 0.895], [0.111, 2.301, -1.409], [1.851, 1.524, -2.939], [2.55, 2.846, -5.368], [1.299, 5.337, -5.706], [0.253, 7.35, -5.896], [-7.503, -4.92, 1.161], [-4.794, -6.452, 2.409], [-5.353, -0.855, 1.324], [-1.195, -3.994, 3.963], [-1.867, -0.834, 4.889], [0.011, -2.253, -0.445], [3.423, -3.092, 2.773], [3.234, 2.758, 2.863], [5.645, 0.818, 4.006], [-0.814, 4.188, -1.656], [2.681, -0.298, -2.595], [2.034, 1.699, -7.041], [4.474, 3.232, -5.367]],
 "forces": [[0.0593, 0.0386, 0.0065], [-0.0262, -0.0321, 0.0391], [-0.0262, -0.0905, -0.0794], [0.0696, 0.0336, -0.0148], [-0.0003, -0.0313, 0.006], [-0.0774, -0.0096, -0.0356], [0.0129, -0.0008, -0.0431], [-0.0589, 0.0551, 0.056], [0.0171, -0.0269, -0.0246], [-0.0429, 0.0034, -0.004], [-0.0414, 0.0705, -0.0025], [0.0429, -0.0814, 0.0067], [-0.0308, 0.003, -0.018], [0.005, -0.0105, 0.011], [-0.0016, 0.0125, -0.0049], [-0.0046, 0.0159, 0.0055], [-0.0059, 0.0361, 0.0427], [-0.0138, 0.0029, 0.026], [-0.0062, 0.0259, -0.0028], [-0.0064, 0.0112, -0.003], [0.0725, -0.0096, 0.0337], [0.0093, -0.0198, -0.0016], [0.0093, -0.0021, -0.0034], [0.0061, 0.0038, 0.009], [0.0386, 0.0022, -0.0045]]}

Bond to hydrogen, length, relaxed length, force on H away from its neighbour:
C1–H13 1.956 2.040 0.0349
C1–H14 2.012 2.046 0.0140
C2–H15 2.015 2.048 0.0125
C3–H16 2.112 2.061 -0.0145
C3–H17 1.918 2.066 0.0560
C4–H18 2.146 2.071 -0.0248
C5–H19 2.144 2.048 -0.0265
C6–H20 2.010 2.040 0.0131
C6–H21 1.871 2.041 0.0802
C8–H22 2.116 2.045 -0.0215
C9–H23 2.031 2.039 0.0051
C10–H24 2.093 2.062 -0.0108
C10–H25 1.962 2.063 0.0383